## Bond strengths of CCC(C)(C)c1cnnnc1N(C)CC#N (computed, isolated molecules, 298.15 K, from a machine-learned potential, ±3 kJ/mol)

bond,radicals formed,bond dissociation enthalpy (kJ/mol)
C-C,[CH3] + [CH2]C(C)(C)c1cnnnc1N(C)CC#N,374.4
C-C,[CH2]C + C[C](C)c1cnnnc1N(C)CC#N,292.7
C-C,CC[C](C)c1cnnnc1N(C)CC#N + [CH3],299.6
C-C,CC[C](C)C + CN(CC#N)c1[c]cnnn1,374.1
C-N,CCC(C)(C)c1[c]nnnc1 + C[N]CC#N,372.8
C-N,CCC(C)(C)c1cnnnc1[N]CC#N + [CH3],301.1
C-N,CCC(C)(C)c1cnnnc1[N]C + [CH2]C#N,261.2
C-C,[CH2]N(C)c1nnncc1C(C)(C)CC + [C]#N,464.7
C-H,[CH2]CC(C)(C)c1cnnnc1N(C)CC#N + [H],421.3
C-H,C[CH]C(C)(C)c1cnnnc1N(C)CC#N + [H],411.2
C-H,[CH2]C(C)(CC)c1cnnnc1N(C)CC#N + [H],427.8
C-H,CCC(C)(C)c1[c]nnnc1N(C)CC#N + [H],445.6
C-H,[CH2]N(CC#N)c1nnncc1C(C)(C)CC + [H],399.2
C-H,CCC(C)(C)c1cnnnc1N(C)[CH]C#N + [H],356.4